**Conformers (calculated, isolated molecules, atoms numbered as in the SMILES, hydrogens last, machine-learned potential, ±0.4 kJ/mol)**

C[P@](C/C=C\Cl)[C@@](C)(COCN)c1cccc(Cl)c1CN:

| conformer | shape | ΔE (kJ/mol) |
| --- | --- | --- |
| 1 | C1-P2-C3-C4 69°; P2-C3-C4-C5 -109°; C1-P2-C7-C8 35°; P2-C7-C9-O10 35°; C7-C9-O10-C11 82°; hydrogen bond N12-H···N21 2.24 Å | 0.00 |
| 2 | C1-P2-C3-C4 78°; P2-C3-C4-C5 87°; C1-P2-C7-C8 56°; P2-C7-C9-O10 144°; C7-C9-O10-C11 70°; hydrogen bond N21-H···O10 2.13 Å | 1.80 |
| 3 | C1-P2-C3-C4 81°; P2-C3-C4-C5 89°; C1-P2-C7-C8 -60°; P2-C7-C9-O10 -171°; C7-C9-O10-C11 -173° | 3.16 |
| 4 | C1-P2-C3-C4 78°; P2-C3-C4-C5 -108°; C1-P2-C7-C8 65°; P2-C7-C9-O10 174°; C7-C9-O10-C11 173° | 3.54 |
| 5 | C1-P2-C3-C4 66°; P2-C3-C4-C5 92°; C1-P2-C7-C8 177°; P2-C7-C9-O10 -177°; C7-C9-O10-C11 -178° | 11.82 |

CC[C@H]1CN1C(N)=O:

| conformer | shape | ΔE (kJ/mol) |
| --- | --- | --- |
| 1 | C1-C2-C3-C4 -148°; C4-N5-C6-N7 -156°; N5-C6-N7-H17 -20° | 0.00 |
| 2 | C1-C2-C3-C4 88°; C4-N5-C6-N7 -158°; N5-C6-N7-H17 -168° | 1.32 |
| 3 | C1-C2-C3-C4 -24°; C4-N5-C6-N7 -160°; N5-C6-N7-H17 -169° | 3.01 |
| 4 | C1-C2-C3-C4 90°; C4-N5-C6-N7 154°; N5-C6-N7-H17 166° | 3.79 |
| 5 | C1-C2-C3-C4 -160°; C4-N5-C6-N7 162°; N5-C6-N7-H17 21° | 5.54 |

CC(=O)Oc1nc(Br)cs1:

| conformer | shape | ΔE (kJ/mol) |
| --- | --- | --- |
| 1 | C1-C2-O4-C5 -175°; C2-O4-C5-N6 88° | 0.00 |
| 2 | C1-C2-O4-C5 17°; C2-O4-C5-N6 45° | 10.18 |

O=C(c1c[nH]cn1)c1ccn[nH]1:

| conformer | shape | ΔE (kJ/mol) |
| --- | --- | --- |
| 1 | O1-C2-C3-C4 0°; O1-C2-C8-C9 0°; hydrogen bond N12-H···N7 2.07 Å | 0.00 |
| 2 | O1-C2-C3-C4 0°; O1-C2-C8-C9 180° | 5.46 |
| 3 | O1-C2-C3-C4 -154°; O1-C2-C8-C9 -165° | 24.47 |